## Computed reaction enthalpies from bond strengths (isolated molecules, 298.15 K, bond dissociation enthalpies in kcal/mol, ±0.5 kcal/mol)

COCC(O)CCN + water (O) → hydrogen peroxide (OO) + COCCCCN: ΔH 67.5 kcal/mol
  broken: O-C in COCC(O)CCN 98.1, O-H in water (O) 118.6
  formed: O-O in hydrogen peroxide (OO) 50.1, C-H in COCCCCN 99.1

NCCF + hydrogen sulfide (S) → FCCS + ammonia (N): ΔH -4.7 kcal/mol
  broken: C-N in NCCF 87.0, S-H in hydrogen sulfide (S) 90.9
  formed: C-S in FCCS 75.4, N-H in ammonia (N) 107.2

COC(=O)c1cc(F)no1 + methane (C) → CC(=O)c1cc(F)no1 + methanol (CO): ΔH 12.4 kcal/mol
  broken: C-O in COC(=O)c1cc(F)no1 101.8, C-H in methane (C) 104.7
  formed: C-C in CC(=O)c1cc(F)no1 89.4, O-H in methanol (CO) 104.7

C#CC(N)C(=O)OCCC + hydrogen sulfide (S) → C#CC(N)C(=O)OCS + ethane (CC): ΔH 5.3 kcal/mol
  broken: C-C in C#CC(N)C(=O)OCCC 90.2, S-H in hydrogen sulfide (S) 90.9
  formed: C-S in C#CC(N)C(=O)OCS 74.8, C-H in ethane (CC) 101.0

C=CC(OC)SC=COC(F)(F)F + hydrogen sulfide (S) → FC(F)(F)OC=CS + C=CC(S)OC: ΔH 3.0 kcal/mol
  broken: C-S in C=CC(OC)SC=COC(F)(F)F 90.0, S-H in hydrogen sulfide (S) 90.9
  formed: C-S in FC(F)(F)OC=CS 90.0, S-H in C=CC(S)OC 87.9